A relaxed molecule: calculated positions (Å); atoms in no particular order

24
C9H11NO3
C 0.558 1.134 -2.235
H 1.608 0.287 1.935
C 0.539 0.188 1.809
H -0.446 -2.628 -1.841
C 0.881 -1.035 -1.322
H 0.171 1.423 -3.205
N -1.489 -0.922 2.472
C 0.590 1.933 -0.011
C -2.128 -0.204 1.541
O 2.009 -0.768 -1.001
C -0.136 0.928 0.845
H 1.653 1.682 -0.061
H 0.885 -3.070 -0.728
H -0.498 -2.116 -0.156
O 0.047 2.042 -1.320
H 0.488 2.924 0.431
H -3.191 -0.383 1.453
C -1.506 0.723 0.715
H 1.647 1.113 -2.217
H 0.332 -1.303 3.343
C -0.176 -0.713 2.591
H -2.071 1.260 -0.032
C 0.165 -2.308 -1.001
O 0.069 -0.188 -2.002

Bonds of each atom but hydrogen, with their lengths:
C1: H6 1.084, O15 1.387, H19 1.089, O24 1.429
C3: H2 1.081, C11 1.390, C21 1.391
C5: O10 1.203, C23 1.495, O24 1.356
N7: C9 1.338, C21 1.335
C8: C11 1.507, H12 1.093, O15 1.421, H16 1.090
C9: N7 1.338, H17 1.082, C18 1.389
O10: C5 1.203
C11: C3 1.390, C8 1.507, C18 1.391
O15: C1 1.387, C8 1.421
C18: C9 1.389, C11 1.391, H22 1.080
C21: C3 1.391, N7 1.335, H20 1.082
C23: H4 1.087, C5 1.495, H13 1.083, H14 1.091
O24: C1 1.429, C5 1.356

Double bond: C5=O10
Aromatic bonds: C3:C11, C3:C21, N7:C9, N7:C21, C9:C18, C11:C18

SMILES: CC(=O)OCOCc1ccncc1

Atoms in the order of the SMILES: C23, C5, O10, O24, C1, O15, C8, C11, C3, C21, N7, C9, C18